Calculated positions (Å) and forces (eV/Å, ±0.009), a distorted molecule. Atoms in the order of the SMILES, hydrogens last

N[C@@H](Cc1cccs1)OC(F)(F)F

Energy above the relaxed shape: 9.553 eV

21
positions, forces
N -0.357 -0.489 1.679 -5.603 3.653 6.334
C 0.465 0.438 1.230 11.998 0.786 0.181
C 1.244 -0.340 -0.025 -7.357 -4.255 8.131
C 0.076 -0.887 -0.666 -0.756 -0.738 -7.051
C -0.476 -2.188 -0.974 1.439 7.000 -1.327
C -1.191 -2.080 -2.243 1.869 -0.576 4.008
C -1.256 -0.954 -2.935 4.766 -1.096 6.954
S -0.285 0.194 -2.221 0.526 0.424 2.425
O 0.352 1.774 0.684 -2.293 -3.883 -5.429
C 0.346 2.893 1.177 7.839 -10.681 14.085
F -0.339 2.671 2.498 0.394 0.305 -0.080
F -0.191 3.779 0.787 -5.822 12.577 -7.361
F 1.728 3.075 1.707 -2.124 1.236 -1.447
H -0.796 0.293 2.566 0.865 -3.568 -2.307
H -1.153 -0.520 1.096 -1.340 -0.689 -0.946
H 1.373 0.576 2.210 -2.630 -0.051 -3.039
H 1.687 -1.199 0.480 0.039 -0.120 0.476
H 1.996 0.061 -0.383 6.198 4.664 -4.498
H -0.089 -2.919 -0.359 -0.122 -2.218 0.795
H -1.614 -2.959 -2.308 -3.015 -4.134 -2.151
H -1.756 -0.859 -3.699 -4.870 1.360 -7.751

Bond to hydrogen, length, relaxed length, force on H away from its neighbour:
N1–H14 1.261 1.008 -4.135
N1–H15 0.987 1.011 1.661
C2–H16 1.343 1.088 -4.001
C3–H17 1.090 1.090 0.331
C3–H18 0.924 1.089 8.808
C5–H19 1.031 1.080 2.002
C6–H20 0.978 1.079 5.164
C7–H21 0.918 1.077 9.244